## Conformers of CS(=O)(=O)CNc1cccc(C(F)(F)F)c1 (computed, isolated molecules, atoms numbered as in the SMILES, hydrogens last, from a machine-learned potential, ±0.4 kJ/mol)

conformer: shape, relative energy (kJ/mol)
1: C1-S2-C5-N6 72°; S2-C5-N6-C7 -81°; C5-N6-C7-C8 143°; C10-C11-C12-F13 -7°, 0.0
2: C1-S2-C5-N6 70°; S2-C5-N6-C7 -83°; C5-N6-C7-C8 -37°; C10-C11-C12-F13 -89°, 1.9
3: C1-S2-C5-N6 -70°; S2-C5-N6-C7 180°; C5-N6-C7-C8 166°; C10-C11-C12-F13 -98°, 4.2
4: C1-S2-C5-N6 70°; S2-C5-N6-C7 -179°; C5-N6-C7-C8 16°; C10-C11-C12-F13 -154°, 5.2
5: C1-S2-C5-N6 166°; S2-C5-N6-C7 78°; C5-N6-C7-C8 14°; C10-C11-C12-F13 -151°, 11.7